**Computed geometry and vibrations (gas phase, Å, at the energy minimum)**

NC[C@@H]1C[C@H]1Cl, C4H8ClN

14
C4H8ClN
H 2.193 0.347 -0.138
H 0.130 1.645 0.428
H -2.082 0.976 -0.232
H -2.318 0.238 1.190
C 0.151 -0.475 0.233
Cl 0.076 -1.875 -2.198
C 0.450 -0.462 -1.230
H 0.296 0.452 -1.783
C -0.378 0.785 0.870
H -0.255 -1.404 0.611
C 1.579 -0.535 -0.251
N -1.815 0.994 0.744
H 2.099 -1.477 -0.175
H -0.127 0.791 1.932

Frequencies (harmonic, cm-1): 100, 143, 222, 288, 341, 383, 460, 702, 787, 857, 877, 945, 969, 982, 1062, 1098, 1111, 1115, 1130, 1221, 1239, 1294, 1364, 1394, 1428, 1490, 1498, 1667, 3038, 3084, 3144, 3163, 3189, 3242, 3499, 3583
Zero-point energy: 312 kJ/mol
Entropy at 298.15 K (vibrations below 60 cm^-1 counted as 60): 342.8 J/(mol K)
Rotational constants (GHz): 5.435, 1.584, 1.315

CS(=O)(=O)c1nc(S(N)(=O)=O)n(C#N)n1, C4H5N5O4S2

20
C4H5N5O4S2
H 0.082 -3.513 0.964
O 2.310 -1.856 1.358
N -3.052 -0.120 -2.539
N -0.869 -1.061 -0.073
C -2.162 -0.082 -1.802
H 2.005 2.848 -1.326
N 1.108 3.259 -1.110
O 0.836 -0.792 3.049
O 0.129 2.083 -3.029
C 0.037 -3.002 1.921
H 0.503 -3.602 2.701
H 1.005 3.585 -0.161
S -0.157 2.468 -1.695
C -0.190 0.948 -0.763
S 1.007 -1.539 1.845
C 0.192 -0.619 0.557
N -1.121 -0.033 -0.941
O -1.335 3.162 -1.322
N 0.652 0.609 0.174
H -0.982 -2.744 2.191

Frequencies (harmonic, cm-1): 18, 23, 67, 89, 104, 124, 152, 199, 200, 224, 280, 297, 317, 334, 374, 384, 416, 463, 485, 504, 509, 545, 559, 600, 638, 690, 694, 742, 786, 929, 970, 981, 1011, 1085, 1099, 1197, 1224, 1258, 1317, 1360, 1394, 1404, 1455, 1456, 1457, 1472, 1529, 1596, 2320, 3067, 3172, 3190, 3544, 3663
Zero-point energy: 323 kJ/mol
Entropy at 298.15 K (vibrations below 60 cm^-1 counted as 60): 512.3 J/(mol K)
Rotational constants (GHz): 0.936, 0.310, 0.257

C=C(C)CC(OC)(OC)c1ccco1, C11H16O3

30
C11H16O3
C -0.754 -2.971 1.164
C -1.539 -2.126 1.874
H -0.829 -4.043 1.144
H 3.140 0.838 -1.401
H -3.171 0.445 -0.240
H -0.175 2.280 -0.550
O 0.893 1.198 1.510
C 0.179 -2.145 0.456
H -0.352 1.489 -3.057
C 1.828 0.509 2.327
H 1.694 1.820 -1.692
H 2.681 0.157 1.745
C 2.246 1.251 -0.942
C 0.439 0.464 0.398
C -2.668 0.316 -1.189
C -1.402 0.705 -1.360
O 1.500 0.141 -0.472
H -1.333 1.597 0.578
H 0.182 -0.109 -2.555
H 2.528 1.914 -0.124
H 0.960 -2.447 -0.217
H -1.357 0.080 -3.409
C -0.121 -0.868 0.796
C -0.695 0.527 -2.671
H -2.364 -2.272 2.546
H 1.362 -0.342 2.826
H 2.162 1.226 3.070
O -1.167 -0.835 1.664
H -3.223 -0.147 -1.992
C -0.646 1.349 -0.228

Frequencies (harmonic, cm-1): 35, 60, 72, 93, 114, 126, 131, 164, 172, 213, 232, 260, 282, 349, 357, 386, 417, 422, 475, 503, 610, 619, 677, 705, 749, 770, 831, 840, 869, 883, 899, 916, 935, 984, 997, 1021, 1028, 1066, 1075, 1091, 1108, 1130, 1168, 1178, 1185, 1188, 1217, 1225, 1245, 1262, 1310, 1325, 1358, 1412, 1421, 1450, 1469, 1476, 1479, 1490, 1499, 1503, 1512, 1517, 1528, 1547, 1642, 1702, 3028, 3029, 3034, 3056, 3096, 3098, 3106, 3119, 3128, 3142, 3145, 3148, 3231, 3260, 3281, 3292
Zero-point energy: 665 kJ/mol
Entropy at 298.15 K (vibrations below 60 cm^-1 counted as 60): 508.6 J/(mol K)
Rotational constants (GHz): 0.819, 0.719, 0.503

CC(=O)N[C@@]1(OCc2ccnc3ccccc23)CCCS1, C16H18N2O2S

39
C16H18N2O2S
H 1.380 0.835 3.419
C 0.316 -0.327 1.220
C -2.555 0.787 -0.792
H -2.352 0.382 -1.780
N 4.088 1.744 1.646
C -1.374 -2.083 -1.137
H -0.155 -0.407 2.205
S -2.785 0.177 1.838
H -2.446 -2.051 0.609
C 3.711 1.241 0.434
C -4.074 1.191 1.050
H -2.363 -3.717 -2.059
O -0.737 -1.471 -1.974
C 2.479 0.569 0.221
C -4.028 0.826 -0.427
H -2.125 1.788 -0.734
C -1.842 -0.064 0.255
H 3.567 1.994 3.601
H -4.575 1.550 -1.030
H -0.716 -4.058 -1.545
C 4.608 1.404 -0.648
O -0.531 0.395 0.337
C 2.010 0.928 2.545
H 4.979 1.047 -2.713
C 3.061 0.257 -2.104
C 2.170 0.085 -1.075
H 5.539 1.917 -0.455
H -2.026 -4.008 -0.344
H -4.483 -0.154 -0.579
C 3.255 1.587 2.647
C -1.641 -3.564 -1.259
H 0.487 -1.335 0.831
H 2.815 -0.112 -3.089
H -5.025 0.960 1.523
N -1.910 -1.491 -0.028
H -3.845 2.244 1.203
H 1.220 -0.396 -1.261
C 1.613 0.412 1.339
C 4.290 0.919 -1.890

Frequencies (harmonic, cm-1): 23, 23, 38, 54, 63, 84, 87, 120, 142, 152, 173, 202, 250, 269, 273, 280, 355, 361, 392, 433, 450, 468, 469, 476, 512, 519, 527, 561, 570, 589, 628, 655, 674, 700, 733, 767, 781, 806, 828, 853, 858, 875, 891, 911, 922, 950, 978, 989, 995, 1006, 1010, 1019, 1029, 1036, 1037, 1059, 1072, 1074, 1099, 1121, 1156, 1172, 1187, 1200, 1211, 1237, 1257, 1267, 1276, 1280, 1298, 1303, 1341, 1346, 1366, 1400, 1404, 1418, 1429, 1464, 1476, 1487, 1490, 1492, 1499, 1506, 1508, 1511, 1553, 1616, 1647, 1662, 1751, 3010, 3051, 3056, 3057, 3068, 3071, 3104, 3132, 3138, 3139, 3156, 3158, 3183, 3187, 3196, 3206, 3211, 3650
Zero-point energy: 833 kJ/mol
Entropy at 298.15 K (vibrations below 60 cm^-1 counted as 60): 596.2 J/(mol K)
Rotational constants (GHz): 0.475, 0.184, 0.154

O=S(=O)(N[C@@]12CCC[C@@H]1NCC2)[C@@H]1C[C@@H]2CCCC[C@H]2N1, C15H27N3O2S

48
C15H27N3O2S
H -0.051 -0.337 1.297
H 1.717 4.917 2.493
C -0.235 1.739 0.545
N 1.808 0.662 1.179
C 0.478 0.375 0.662
H 3.534 4.268 0.133
H -2.141 -4.844 -1.711
C -3.063 -1.992 -1.369
H 1.982 5.918 1.078
H -3.037 -3.935 0.472
H -3.491 -2.855 -1.883
C 0.771 2.711 1.162
H -0.183 4.645 0.962
S 0.594 -0.453 -0.934
H 0.396 -4.110 -0.176
H -4.559 -2.220 0.236
H -0.985 -4.994 0.481
H 2.278 2.165 -0.251
H 0.669 2.672 2.252
H 2.499 -0.010 0.869
H 0.891 4.212 -0.364
C -1.538 -2.159 -1.277
C 1.923 4.884 1.419
C 3.234 2.706 1.580
C -1.338 -2.878 0.106
H -1.198 1.730 1.050
H -1.220 -0.274 -2.135
H -1.496 -3.043 -3.282
H -3.345 -1.095 -1.921
H 4.048 4.704 1.751
H 4.190 2.232 1.346
O 1.052 0.492 -1.910
C -1.104 -4.499 -1.671
C 0.766 4.161 0.722
C -3.502 -2.001 0.091
C 3.267 4.188 1.191
N -0.963 -0.802 -1.312
H -0.491 -5.258 -2.152
C 2.098 2.051 0.828
O 1.326 -1.666 -0.707
H 3.064 2.593 2.654
H 0.082 -2.904 -2.491
C -0.972 -3.126 -2.329
H -0.398 1.990 -0.503
N -2.667 -3.024 0.719
C -0.687 -4.218 -0.224
H -0.715 -2.282 0.768
H -3.287 -1.037 0.556

Frequencies (harmonic, cm-1): 24, 31, 47, 57, 97, 111, 146, 177, 185, 196, 237, 253, 259, 271, 294, 320, 338, 346, 348, 406, 419, 423, 443, 471, 485, 518, 548, 568, 582, 591, 606, 618, 659, 688, 727, 773, 800, 814, 831, 850, 854, 861, 875, 888, 899, 913, 934, 936, 953, 957, 962, 975, 982, 986, 1022, 1042, 1053, 1068, 1074, 1083, 1096, 1109, 1118, 1122, 1134, 1140, 1144, 1164, 1175, 1184, 1198, 1210, 1222, 1232, 1253, 1262, 1264, 1277, 1279, 1293, 1300, 1309, 1316, 1326, 1333, 1339, 1342, 1349, 1351, 1354, 1361, 1366, 1375, 1378, 1381, 1385, 1409, 1418, 1434, 1452, 1469, 1487, 1490, 1490, 1492, 1496, 1498, 1499, 1508, 1508, 1512, 2964, 3013, 3020, 3024, 3027, 3031, 3033, 3041, 3043, 3054, 3062, 3064, 3069, 3073, 3077, 3078, 3086, 3094, 3101, 3104, 3113, 3115, 3120, 3123, 3494, 3535, 3563
Zero-point energy: 1122 kJ/mol
Entropy at 298.15 K (vibrations below 60 cm^-1 counted as 60): 580.5 J/(mol K)
Rotational constants (GHz): 0.740, 0.149, 0.141

O=S(=O)(N[C@@]12CCC[C@@H]1NCC2)[C@H]1C[C@@H]2CCCC[C@@H]2N1, C15H27N3O2S

48
C15H27N3O2S
H 5.161 -0.805 0.009
H 2.266 1.012 2.704
H 3.375 -1.640 3.215
H -1.953 -1.658 -1.959
N -1.808 0.948 0.161
C 3.563 -1.367 2.174
C -4.680 -0.857 -1.287
H -5.183 0.701 -2.780
H -5.238 1.213 -1.097
C -2.502 0.069 -0.801
H 1.229 1.239 -0.700
H 4.547 0.486 2.704
H 3.463 1.622 0.748
H -3.154 0.008 -3.631
H -0.586 -0.938 -1.092
H -0.621 1.004 -2.608
H -4.030 -0.287 0.683
H 0.597 2.007 1.368
O -1.038 -1.077 1.428
H 5.786 0.740 0.561
S -1.026 0.354 1.481
C 4.934 0.063 0.636
H -3.079 2.037 -1.607
H -4.371 -1.544 -2.078
H 1.567 -1.658 1.433
H 2.588 -0.966 -0.594
C -3.618 -0.797 -0.192
C 3.670 0.746 0.126
H 0.989 -0.106 3.170
N 1.188 0.490 -0.024
C 2.276 -0.837 1.549
H 3.803 1.109 -0.896
N -2.614 0.727 -3.162
C 0.670 0.925 1.257
C 4.731 -0.390 2.077
C 1.561 0.272 2.325
C -4.703 0.582 -1.809
H -2.385 1.720 0.469
C -1.495 -0.718 -1.645
H 3.841 -2.289 1.658
H 5.635 -0.864 2.461
O -1.530 1.051 2.629
H -5.649 -1.195 -0.923
C -3.230 0.985 -1.856
H -0.878 -0.335 -3.729
C -1.289 0.178 -2.861
H -3.249 -1.766 0.135
C 2.467 -0.196 0.173

Frequencies (harmonic, cm-1): 31, 32, 47, 65, 91, 123, 139, 154, 186, 188, 220, 224, 245, 274, 287, 322, 345, 359, 377, 394, 405, 429, 434, 478, 506, 548, 560, 579, 588, 600, 605, 610, 639, 721, 757, 777, 789, 814, 820, 836, 848, 871, 875, 891, 900, 913, 923, 933, 946, 958, 970, 976, 981, 984, 1018, 1031, 1039, 1055, 1059, 1071, 1085, 1088, 1111, 1112, 1124, 1130, 1155, 1166, 1174, 1183, 1193, 1204, 1216, 1229, 1252, 1260, 1268, 1278, 1282, 1285, 1302, 1303, 1307, 1329, 1338, 1345, 1346, 1351, 1352, 1359, 1363, 1368, 1374, 1380, 1382, 1387, 1400, 1411, 1444, 1456, 1471, 1486, 1489, 1491, 1492, 1495, 1499, 1503, 1506, 1512, 1512, 3015, 3019, 3024, 3028, 3031, 3034, 3036, 3038, 3042, 3049, 3052, 3059, 3065, 3067, 3071, 3074, 3080, 3084, 3098, 3107, 3112, 3123, 3123, 3141, 3491, 3544, 3567
Zero-point energy: 1122 kJ/mol
Entropy at 298.15 K (vibrations below 60 cm^-1 counted as 60): 582.0 J/(mol K)
Rotational constants (GHz): 0.656, 0.164, 0.146